Reaction enthalpies from bond strengths, computed (gas phase, 298.15 K, bond dissociation enthalpies in kcal/mol, ±0.6 kcal/mol)

CC(C)c1csc(C(F)(F)F)n1 + bromine, BrBr → CC(Br)c1csc(C(F)(F)F)n1 + bromomethane, CBr; broken C-C in CC(C)c1csc(C(F)(F)F)n1 77.5, Br-Br in bromine, BrBr 46.0; formed C-Br in CC(Br)c1csc(C(F)(F)F)n1 57.6, C-Br in bromomethane, CBr 70.2; ΔH 123.5 - 127.8 = -4.3 kcal/mol

CC(C)c1ccc(C(=O)O)s1 + water, O → O=C(O)O + 2-isopropylthiophene, CC(C)c1cccs1; broken C-C in CC(C)c1ccc(C(=O)O)s1 111.8, O-H in water, O 118.6; formed C-O in O=C(O)O 111.2, C-H in 2-isopropylthiophene, CC(C)c1cccs1 117.5; ΔH 230.4 - 228.7 = 1.7 kcal/mol

C#Cc1ccc(C)cc1Cl + hydrogen peroxide, OO → water, O + C#Cc1ccc(CO)cc1Cl; broken H-C in C#Cc1ccc(C)cc1Cl 88.8, O-O in hydrogen peroxide, OO 50.1; formed H-O in water, O 118.6, C-O in C#Cc1ccc(CO)cc1Cl 80.2; ΔH 138.9 - 198.8 = -59.9 kcal/mol

Nc1ccc(-c2cnc[nH]2)cc1 + chloromethane, CCl → methane, C + Nc1ccc(-c2cnc[nH]2)c(Cl)c1; broken H-C in Nc1ccc(-c2cnc[nH]2)cc1 111.5, C-Cl in chloromethane, CCl 83.6; formed H-C in methane, C 104.7, C-Cl in Nc1ccc(-c2cnc[nH]2)c(Cl)c1 95.5; ΔH 195.1 - 200.2 = -5.1 kcal/mol